**Conformers, calculated (isolated molecules, atoms numbered as in the SMILES, hydrogens last, from a machine-learned potential, ±0.4 kJ/mol)**

**O=C(/C=C/CF)CCO**

conformer: shape, relative energy (kJ/mol)
- 1: O1-C2-C3-C4 -1°; C3-C4-C5-F6 -1°; O1-C2-C7-C8 4°; C2-C7-C8-O9 -63°; C7-C8-O9-H18 66°; hydrogen bond O9-H···O1 2.15 Å, 0.00
- 2: O1-C2-C3-C4 -178°; C3-C4-C5-F6 1°; O1-C2-C7-C8 -4°; C2-C7-C8-O9 64°; C7-C8-O9-H18 -67°; hydrogen bond O9-H···O1 2.15 Å, 2.49
- 3: O1-C2-C3-C4 4°; C3-C4-C5-F6 -130°; O1-C2-C7-C8 3°; C2-C7-C8-O9 -63°; C7-C8-O9-H18 67°; hydrogen bond O9-H···O1 2.17 Å, 6.43
- 4: O1-C2-C3-C4 0°; C3-C4-C5-F6 0°; O1-C2-C7-C8 1°; C2-C7-C8-O9 -180°; C7-C8-O9-H18 -179°, 10.83

**O=C(/C=C\CF)CCO**

- 1: O1-C2-C3-C4 -1°; C3-C4-C5-F6 -178°; O1-C2-C7-C8 -4°; C2-C7-C8-O9 63°; C7-C8-O9-H18 -66°; hydrogen bond O9-H···O1 2.16 Å, 0.00
- 2: O1-C2-C3-C4 0°; C3-C4-C5-F6 180°; O1-C2-C7-C8 0°; C2-C7-C8-O9 180°; C7-C8-O9-H18 -178°, 10.03
- 3: O1-C2-C3-C4 -7°; C3-C4-C5-F6 -173°; O1-C2-C7-C8 -82°; C2-C7-C8-O9 -64°; C7-C8-O9-H18 174°, 12.20

**C#CCC(=O)Nc1cccc(N)c1**

- 1: C2-C3-C4-O5 180°; C3-C4-N6-C7 180°; C4-N6-C7-C8 -178°; C10-C11-N12-H21 27°, 0.00
- 2: C2-C3-C4-O5 178°; C3-C4-N6-C7 -179°; C4-N6-C7-C8 -1°; C10-C11-N12-H21 155°, 3.57
- 3: C2-C3-C4-O5 50°; C3-C4-N6-C7 -177°; C4-N6-C7-C8 -179°; C10-C11-N12-H21 158°, 17.07